Computed tautomers (isolated molecules, 298.15 K, ±1.4 to 3 kJ/mol)

tautomer A                                  tautomer B                              ΔH (A to B) (kJ/mol)  ΔG (A to B) (kJ/mol)
C#CCN=C(O)OCCC                              C#CCNC(=O)OCCC                          -79.6                 -79.4
COC(O)=COCO                                 COC(=O)COCO                             -109.8                -109.0
N#Cc1ccc(C(S)=Cc2ccncc2)cc1                 N#Cc1ccc(C(=S)Cc2ccncc2)cc1             4.2                   5.5
N#Cc1ccc(C(=S)C=C2C=CNC=C2)cc1              N#Cc1ccc(C(=S)Cc2ccncc2)cc1             -28.7                 -29.0
C=CCOC(=C)O                                 C=CCOC(C)=O                             -107.9                -110.1
C=C(O)C1CCC(C#N)CC1                         CC(=O)C1CCC(C#N)CC1                     -45.3                 -48.0
CC(O)=C1CCC(C#N)CC1                         CC(=O)C1CCC(C#N)CC1                     -46.8                 -47.5
CN=c1c(C#N)c(C)[nH]c(C=[N+]([O-])O)c1C(F)F  CNc1c(C#N)c(C)nc(C[N+](=O)[O-])c1C(F)F  -68.0                 -69.7
C=C1NC(C[N+](=O)[O-])=C(C(F)F)C(NC)=C1C#N   CNc1c(C#N)c(C)nc(C[N+](=O)[O-])c1C(F)F  -83.9                 -87.8
CNc1c(C#N)c(C)nc(C=[N+]([O-])O)c1C(F)F      CNc1c(C#N)c(C)nc(C[N+](=O)[O-])c1C(F)F  -16.8                 -20.0
CN=c1c(C#N)c(C)[nH]c(C[N+](=O)[O-])c1C(F)F  CNc1c(C#N)c(C)nc(C[N+](=O)[O-])c1C(F)F  -49.3                 -51.0
COc1ncc(C#N)[nH]1                           COc1nc(C#N)c[nH]1                       -2.3                  -1.8
[N-]=[N+]=CC(O)=Cc1cccs1                    [N-]=[N+]=CC(=O)Cc1cccs1                -48.0                 -48.8